Computed bond dissociation enthalpy by substituent (gas phase, 298.15 K, ±2 kJ/mol):

substituent	molecule	product	bond dissociation enthalpy (kJ/mol)
vinyl	C=CC(=O)Cc1ccc(N)cc1	C=C[C]=O + [CH2]c1ccc(N)cc1	294.1
mercapto	Nc1ccc(CC(=O)S)cc1	[CH2]c1ccc(N)cc1 + O=[C]S	285.2
methylthio	CSC(=O)Cc1ccc(N)cc1	CS[C]=O + [CH2]c1ccc(N)cc1	293.0
H	Nc1ccc(CC=O)cc1	[CH2]c1ccc(N)cc1 + [CH]=O	294.5
phenyl	Nc1ccc(CC(=O)c2ccccc2)cc1	[CH2]c1ccc(N)cc1 + O=[C]c1ccccc1	297.0

substituent	molecule	product	bond dissociation enthalpy (kJ/mol)
bromo	C#CCC(=N)Br	C#C[CH]C(=N)Br + [H]	347.5
4-methylphenyl	C#CCC(=N)c1ccc(C)cc1	C#C[CH]C(=N)c1ccc(C)cc1 + [H]	351.5
mercapto	C#CCC(=N)S	C#C[CH]C(=N)S + [H]	352.6
4-cyanophenyl	C#CCC(=N)c1ccc(C#N)cc1	C#C[CH]C(=N)c1ccc(C#N)cc1 + [H]	350.7
H	C#CCC=N	C#C[CH]C=N + [H]	346.4

substituent	molecule	product	bond dissociation enthalpy (kJ/mol)
ethynyl	C#CN(CCO)C(=O)O	C#CN(CCO)C([O])=O + [H]	461.9
cyclopropyl	O=C(O)N(CCO)C1CC1	[O]C(=O)N(CCO)C1CC1 + [H]	456.6
ethyl	CCN(CCO)C(=O)O	CCN(CCO)C([O])=O + [H]	456.5
carboxymethyl	O=C(O)CN(CCO)C(=O)O	[O]C(=O)N(CCO)CC(=O)O + [H]	458.6
carbamoyl	NC(=O)N(CCO)C(=O)O	NC(=O)N(CCO)C([O])=O + [H]	470.1